## Deprotonation enthalpies (calculated, isolated molecules, 298.15 K, ±2 kJ/mol)

### O=C(C=CCF)OCB(O)O

| ion formed | atom | deprotonation enthalpy (kJ/mol) |
| --- | --- | --- |
| O=C(C=CCF)OCB([O-])O | O | 1463.9 |

### O=C(C=CCO)OCB(O)O

| ion formed | atom | deprotonation enthalpy (kJ/mol) |
| --- | --- | --- |
| O=C(C=CCO)OCB([O-])O | O | 1473.0 |
| O=C(C=CC[O-])OCB(O)O | O | 1517.7 |

### O=C(C=CCO)OCOC(F)(F)F

| ion formed | atom | deprotonation enthalpy (kJ/mol) |
| --- | --- | --- |
| O=C(C=CC[O-])OCOC(F)(F)F | O | 1503.3 |